Distorted molecules: calculated positions (Å) and forces (kcal/mol/Å, ±0.2); atoms in the order of the SMILES, hydrogens last

# COC(=O)CC(=O)CC(=O)O

Energy above the relaxed shape: 54.3 kcal/mol

atom x y z Fx Fy Fz
C1 0.750 2.796 1.669 12.0 -171.7 -3.2
O2 0.919 2.039 0.288 1.6 65.0 57.9
C3 -0.008 1.123 0.110 162.3 22.6 -186.4
O4 -0.777 0.769 0.832 -163.5 -64.0 149.2
C5 0.281 0.507 -1.345 -106.3 77.4 34.1
C6 -0.655 -0.586 -1.728 -5.9 -7.5 -23.6
O7 -1.047 -0.602 -2.889 -1.9 -14.2 30.4
C8 -1.091 -1.678 -0.677 156.3 -31.2 -114.9
C9 0.069 -2.198 0.150 -82.1 -22.2 18.9
O10 1.175 -1.832 0.123 68.9 18.4 -3.0
O11 -0.377 -3.187 1.005 45.5 3.1 6.1
H12 1.570 3.371 1.728 52.9 58.2 -2.1
H13 -0.214 3.129 1.812 -40.0 26.3 -3.2
H14 0.925 1.899 2.460 -12.1 49.7 -38.4
H15 0.251 1.371 -2.044 -9.9 -17.7 4.9
H16 1.217 0.219 -1.359 108.5 -41.6 4.3
H17 -1.763 -1.297 -0.144 -128.7 64.5 105.2
H18 -1.416 -2.491 -1.253 -20.4 -24.9 -16.2
H19 0.456 -3.462 1.506 -37.1 9.8 -19.7

# CC(C)[C@H](O)CC(=O)CCl

Energy above the relaxed shape: 59.5 kcal/mol

atom x y z Fx Fy Fz
C1 0.745 2.243 1.768 4.7 -91.3 6.2
C2 0.847 1.211 0.547 84.3 74.7 -29.5
C3 2.197 0.500 0.575 -1.7 -28.8 87.5
C4 -0.260 0.295 0.526 -57.2 -34.4 -81.6
O5 -0.318 -0.476 1.634 -4.2 -41.1 59.8
C6 -0.186 -0.689 -0.812 -145.6 58.7 90.9
C7 -1.587 -1.435 -0.914 -6.1 -0.2 6.3
O8 -2.456 -1.543 -0.032 51.5 12.4 -32.1
C9 -1.871 -2.132 -2.272 5.9 3.0 25.9
Cl10 -2.090 -0.798 -3.608 1.0 -42.2 34.7
H11 1.563 2.936 1.656 10.3 -0.7 18.5
H12 0.611 1.535 2.774 20.2 53.1 -57.1
H13 -0.143 2.772 1.621 -35.1 21.1 1.5
H14 0.944 1.790 -0.496 -23.6 -17.9 50.1
H15 2.127 -0.240 1.449 7.7 30.2 -8.5
H16 2.386 -0.252 -0.117 3.2 -14.6 -52.6
H17 3.106 1.093 0.731 -12.2 3.6 -3.6
H18 -1.161 0.921 0.467 -4.3 -7.1 -9.7
H19 -1.160 -0.967 1.782 20.7 21.8 -20.3
H20 -0.031 -0.162 -1.665 -2.7 45.8 -61.5
H21 0.612 -1.253 -0.777 85.0 -83.9 19.3
H22 -2.737 -2.825 -2.010 16.7 27.7 -30.8
H23 -0.944 -2.719 -2.464 -18.6 10.2 -13.3

# C=C[C@H](O/C=C/S)[Si](C)(C)C

Energy above the relaxed shape: 32.7 kcal/mol

atom x y z Fx Fy Fz
C1 -2.381 -0.017 1.062 -37.0 36.5 -24.9
C2 -1.314 -0.604 0.606 41.7 -99.6 74.3
C3 -0.265 -0.078 -0.235 23.6 -11.5 -3.3
O4 0.410 -1.157 -0.941 -10.0 -8.0 -16.6
C5 -0.329 -1.793 -1.901 -65.7 38.0 11.9
C6 -1.663 -1.558 -2.230 73.7 -13.3 0.6
S7 -2.269 -2.336 -3.692 15.6 15.6 -5.9
Si8 1.166 0.857 0.735 -46.1 6.6 -71.0
C9 0.437 2.296 1.542 -70.7 -15.1 36.6
C10 1.925 -0.333 1.756 -1.3 -85.6 93.6
C11 2.296 1.442 -0.576 56.9 -49.2 -10.9
H12 -2.687 0.863 0.494 -5.5 5.2 14.2
H13 -3.052 -0.438 1.778 -3.2 -3.4 5.8
H14 -1.040 -1.613 1.149 -8.2 41.6 -27.1
H15 -0.812 0.477 -0.951 1.5 32.6 -26.6
H16 0.174 -2.517 -2.466 24.1 -21.2 -7.7
H17 -2.179 -0.750 -1.792 -18.6 10.2 8.4
H18 -3.148 -3.092 -3.105 -19.5 -16.4 9.5
H19 -0.338 1.930 2.338 28.5 13.0 -30.1
H20 -0.142 2.954 0.874 12.0 -3.7 4.0
H21 1.165 2.813 2.099 20.7 23.5 12.5
H22 1.205 -0.812 2.596 27.7 30.4 -42.2
H23 2.729 0.078 2.367 4.2 2.1 -2.3
H24 2.310 -1.265 1.296 -2.7 18.1 -5.4
H25 2.756 0.573 -1.188 -22.4 27.1 20.9
H26 3.188 1.905 -0.141 -2.7 4.5 2.2
H27 1.885 2.121 -1.262 -16.6 22.2 -20.7